Bonds broken and formed, calculated (isolated molecules, 298.15 K, bond dissociation enthalpies in kJ/mol, from a machine-learned potential, ±2 kJ/mol)

C=C(C)C1NC1CC#N + ammonia (N) → C=C(C)C1NC1N + acetonitrile (CC#N); broken C-C in C=C(C)C1NC1CC#N 379.8, N-H in ammonia (N) 448.6; formed C-N in C=C(C)C1NC1N 402.6, C-H in acetonitrile (CC#N) 403.1; ΔH 828.4 - 805.7 = 22.7 kJ/mol

C=CCC1NC1C + hydrogen ([H][H]) → C=CCC1CN1 + methane (C); broken C-C in C=CCC1NC1C 402.8, H-H in hydrogen ([H][H]) 435.4; formed C-H in C=CCC1CN1 438.5, C-H in methane (C) 438.0; ΔH 838.2 - 876.5 = -38.3 kJ/mol